# Electron affinities of radicals, computed (isolated molecules, 298.15 K, ±0.02 eV)

radical: anion, electron affinity (eV)
- [CH2]S(=O)C(C)(O)C#N: [CH2-]S(=O)C(C)(O)C#N, 2.603
- CP(C)C(C)([O])C#N: CP(C)C(C)([O-])C#N, 2.759
- CP(C)CC([O])(O)C#N: CP(C)CC([O-])(O)C#N, 3.557